# Calculated conformers of NCc1cccc(NC(=O)CC(=O)O)c1 (isolated molecules, atoms numbered as in the SMILES, hydrogens last, ±0.004 eV)

conformer	shape	ΔE (eV)
1	H16-N1-C2-C3 -56°; N1-C2-C3-C4 92°; C6-C7-N8-C9 -178°; C7-N8-C9-O10 0°; N8-C9-C11-C12 -6°; hydrogen bond N8-H···O13 1.89 Å	0.000
2	H16-N1-C2-C3 -176°; N1-C2-C3-C4 37°; C6-C7-N8-C9 -176°; C7-N8-C9-O10 -1°; N8-C9-C11-C12 -4°; hydrogen bond N8-H···O13 1.89 Å	0.007
3	H16-N1-C2-C3 -57°; N1-C2-C3-C4 -84°; C6-C7-N8-C9 -2°; C7-N8-C9-O10 0°; N8-C9-C11-C12 13°; hydrogen bond N8-H···O13 1.89 Å	0.009
4	H16-N1-C2-C3 176°; N1-C2-C3-C4 -40°; C6-C7-N8-C9 -4°; C7-N8-C9-O10 1°; N8-C9-C11-C12 13°; hydrogen bond N8-H···O13 1.90 Å	0.016
5	H16-N1-C2-C3 173°; N1-C2-C3-C4 150°; C6-C7-N8-C9 -4°; C7-N8-C9-O10 1°; N8-C9-C11-C12 -176°; hydrogen bond O14-H···O10 1.68 Å	0.046